Computed enthalpies of homolysis of Cc1ccc(-c2ncccc2O)cc1 (isolated molecules, 298.15 K, machine-learned potential, ±0.6 kcal/mol)

bond,radicals formed,enthalpy of homolysis (kcal/mol)
C-C,methyl radical ([CH3]) + Oc1cccnc1-c1cc[c]cc1,103.6
C-C,Cc1cc[c]cc1 + Oc1[c]nccc1,113.3
C-O,Cc1ccc(-c2[c]cccn2)cc1 + hydroxyl radical ([OH]),109.7
C-H,[CH2]c1ccc(-c2ncccc2O)cc1 + hydrogen atom ([H]),89.1
C-H,Cc1[c]cc(-c2ncccc2O)cc1 + hydrogen atom ([H]),112.7
C-H,Cc1c[c]c(-c2ncccc2O)cc1 + hydrogen atom ([H]),108.8
C-H,Cc1ccc(-c2n[c]ccc2O)cc1 + hydrogen atom ([H]),108.0
C-H,Cc1ccc(-c2nc[c]cc2O)cc1 + hydrogen atom ([H]),113.1
C-H,Cc1ccc(-c2ncc[c]c2O)cc1 + hydrogen atom ([H]),114.2
O-H,Cc1ccc(-c2ncccc2[O])cc1 + hydrogen atom ([H]),86.6